Calculated positions (Å), a relaxed molecule. Atoms in the order of the SMILES, hydrogens last

atom x y z
N1 2.648 2.782 0.111
N2 2.129 1.821 0.375
C3 1.445 0.726 0.640
C4 0.105 0.678 0.105
O5 -0.380 1.575 -0.564
C6 -0.697 -0.565 0.435
C7 -1.299 -1.141 -0.820
F8 -2.121 -2.173 -0.498
F9 -0.311 -1.649 -1.606
H10 1.947 -0.036 1.207
H11 -1.509 -0.272 1.099
H12 -0.100 -1.333 0.923
H13 -1.858 -0.415 -1.404

Bonds of each atom but hydrogen, with their lengths:
N1: N2 1.124
N2: N1 1.124, C3 1.318
C3: N2 1.318, C4 1.444, H10 1.074
C4: C3 1.444, O5 1.220, C6 1.516
O5: C4 1.220
C6: C4 1.516, C7 1.506, H11 1.089, H12 1.088
C7: C6 1.506, F8 1.358, F9 1.361, H13 1.087
F8: C7 1.358
F9: C7 1.361

Double bonds: N1=N2, N2=C3, C4=O5

SMILES: [N-]=[N+]=CC(=O)CC(F)F